Computed conformers (isolated molecules, atoms numbered as in the SMILES, hydrogens last, ±0.1 kcal/mol):

C#CN1C[C@@](Cl)(/C=N/O)CC[C@H]1NC(=O)Nc1cnc[nH]1:

conformer: shape | energy above the lowest (kcal/mol)
- 1: C4-C5-C7-N8 117°; C7-N8-O9-H26 -180°; C11-C12-N13-C14 -165°; C12-N13-C14-O15 154°; N13-C14-N16-C17 -177°; hydrogen bond N16-H···N3 2.10 Å; hydrogen bond N21-H···O15 2.04 Å | 0.00
- 2: C4-C5-C7-N8 133°; C7-N8-O9-H26 -180°; C11-C12-N13-C14 -157°; C12-N13-C14-O15 19°; N13-C14-N16-C17 -176°; hydrogen bond N21-H···O15 2.04 Å | 0.34
- 3: C4-C5-C7-N8 116°; C7-N8-O9-H26 -179°; C11-C12-N13-C14 -75°; C12-N13-C14-O15 10°; N13-C14-N16-C17 -179°; hydrogen bond N21-H···O15 2.04 Å | 3.80
- 4: C4-C5-C7-N8 121°; C7-N8-O9-H26 -179°; C11-C12-N13-C14 -163°; C12-N13-C14-O15 153°; N13-C14-N16-C17 -179°; hydrogen bond N16-H···N3 2.16 Å; hydrogen bond N21-H···O15 2.04 Å | 4.36
- 5: C4-C5-C7-N8 115°; C7-N8-O9-H26 -1°; C11-C12-N13-C14 -166°; C12-N13-C14-O15 155°; N13-C14-N16-C17 -177°; hydrogen bond N16-H···N3 2.10 Å; hydrogen bond N21-H···O15 2.04 Å | 4.89

C#CN1C[C@@](Cl)(/C=N\O)CC[C@@H]1NC(=O)Nc1cnc[nH]1:

- 1: C4-C5-C7-N8 62°; C7-N8-O9-H26 -180°; C11-C12-N13-C14 148°; C12-N13-C14-O15 -23°; N13-C14-N16-C17 -19° | 0.00
- 2: C4-C5-C7-N8 62°; C7-N8-O9-H26 -180°; C11-C12-N13-C14 173°; C12-N13-C14-O15 -175°; N13-C14-N16-C17 180°; hydrogen bond N16-H···N3 2.15 Å; hydrogen bond N21-H···O15 2.03 Å | 0.93
- 3: C4-C5-C7-N8 63°; C7-N8-O9-H26 180°; C11-C12-N13-C14 84°; C12-N13-C14-O15 3°; N13-C14-N16-C17 -180°; hydrogen bond N21-H···O15 2.04 Å | 2.53
- 4: C4-C5-C7-N8 177°; C7-N8-O9-H26 178°; C11-C12-N13-C14 154°; C12-N13-C14-O15 -20°; N13-C14-N16-C17 176°; hydrogen bond N21-H···O15 2.04 Å | 3.31
- 5: C4-C5-C7-N8 69°; C7-N8-O9-H26 179°; C11-C12-N13-C14 88°; C12-N13-C14-O15 -12°; N13-C14-N16-C17 176°; hydrogen bond N21-H···O15 2.03 Å | 4.79

C#CN1C[C@@H](/N=C/[C@@]23CCCC[C@@H]2CNCC3)C[C@@H]1C(N)=O:

- 1: C4-C5-N6-C7 -124°; N6-C7-C8-C9 105°; C18-C19-C20-N21 -107°; C19-C20-N21-H47 -176°; C7 on C8 equatorial; C17 on C8 axial; C14 on C13 equatorial; C7 on C8 axial; C9 on C8 equatorial; C12 on C13 axial | 0.00
- 2: C4-C5-N6-C7 -130°; N6-C7-C8-C9 -111°; C18-C19-C20-N21 -128°; C19-C20-N21-H47 -15°; C7 on C8 equatorial; C17 on C8 axial; C14 on C13 equatorial; C7 on C8 axial; C9 on C8 equatorial; C12 on C13 axial | 1.09
- 3: C4-C5-N6-C7 -120°; N6-C7-C8-C9 104°; C18-C19-C20-N21 -163°; C19-C20-N21-H47 172°; C7 on C8 equatorial; C17 on C8 axial; C14 on C13 equatorial; C7 on C8 axial; C9 on C8 equatorial; C12 on C13 axial | 4.47